# Reaction enthalpies from bond strengths (calculated, gas phase, 298.15 K, bond dissociation enthalpies in kJ/mol, from a machine-learned potential, ±1.8 kJ/mol)

NC1CCCC1 + Cl -> NC1CCC(Cl)C1 + [H][H]: ΔH 51.8 kJ/mol
  broken: C-H in NC1CCCC1 404.1, Cl-H in Cl 431.1
  formed: C-Cl in NC1CCC(Cl)C1 348.0, H-H in [H][H] 435.4